Calculated positions (Å) and forces (eV/Å, ±0.009), distorted molecules. Atoms in the order of the SMILES, hydrogens last

CC(C)(C)C(=O)CCC(=O)CN

Energy above the relaxed shape: 0.152 eV

atom x y z Fx Fy Fz
C1 -1.956 -0.680 2.181 -0.043 0.000 0.005
C2 -1.816 -0.181 0.743 -0.061 0.053 -0.033
C3 -1.952 -1.361 -0.229 -2.536 2.438 -0.562
C4 -2.891 0.856 0.443 0.022 0.041 0.009
C5 -0.439 0.424 0.495 0.010 0.016 0.004
O6 -0.289 1.384 -0.233 -0.001 -0.008 0.004
C7 0.767 -0.235 1.139 0.001 -0.021 -0.036
C8 2.055 0.290 0.536 0.009 -0.004 0.011
C9 2.134 -0.028 -0.943 -0.010 0.004 -0.003
O10 1.625 -1.026 -1.404 -0.008 -0.011 -0.002
C11 2.890 0.959 -1.808 0.031 0.031 0.013
N12 3.041 0.602 -3.200 0.010 -0.032 -0.013
H13 -1.248 -1.475 2.411 0.007 -0.003 0.007
H14 -1.812 0.131 2.897 0.007 -0.009 0.002
H15 -2.961 -1.078 2.327 0.028 0.006 -0.004
H16 -1.877 -1.020 -1.261 -0.049 0.044 -0.001
H17 -2.927 -1.830 -0.090 -0.028 0.055 -0.016
H18 -1.244 -2.053 -0.077 2.672 -2.595 0.591
H19 -2.800 1.225 -0.576 -0.001 -0.004 0.012
H20 -3.877 0.409 0.569 -0.011 -0.013 0.008
H21 -2.811 1.709 1.116 -0.008 -0.007 -0.010
H22 0.696 -1.316 1.007 -0.001 0.014 0.009
H23 0.732 -0.044 2.213 -0.003 -0.001 0.010
H24 2.148 1.365 0.681 -0.003 -0.007 0.000
H25 2.917 -0.182 1.015 -0.006 0.008 -0.002
H26 3.872 1.123 -1.355 -0.017 -0.007 -0.007
H27 2.362 1.913 -1.726 0.000 -0.012 0.006
H28 2.125 0.491 -3.614 -0.004 0.002 0.000
H29 3.474 -0.311 -3.268 -0.007 0.024 0.001

CC(=O)C[C@](N)(O)CC(=O)O

Energy above the relaxed shape: 6.947 eV

atom x y z Fx Fy Fz
C1 2.876 -0.705 0.631 -0.336 6.595 -2.166
C2 1.607 0.571 0.421 2.222 -14.636 -9.440
O3 1.588 1.336 1.174 -1.347 12.544 10.409
C4 0.579 0.220 -0.695 0.020 11.959 0.845
C5 -0.816 0.830 -0.332 -1.958 -6.250 -1.809
N6 -1.804 0.412 -1.491 4.992 0.268 0.424
O7 -0.844 2.118 -0.122 2.498 2.420 2.037
C8 -1.416 -0.038 0.958 -1.204 5.655 -3.185
C9 -1.222 -1.342 0.701 6.842 -13.425 3.065
O10 -0.399 -2.097 1.589 -4.718 4.426 -4.641
O11 -1.495 -2.091 -0.536 0.652 1.378 5.219
H12 3.092 -0.667 -0.442 0.819 -1.039 0.367
H13 3.595 -0.068 1.250 -0.908 -1.747 -0.684
H14 2.307 -1.475 0.974 -0.932 -2.358 1.178
H15 0.923 0.887 -1.609 -0.429 -1.350 1.472
H16 0.691 -0.671 -0.914 0.326 -8.642 -2.054
H17 -2.578 0.956 -1.379 -2.953 1.702 0.717
H18 -1.334 0.888 -2.277 -0.361 -0.702 -0.052
H19 -0.026 2.203 0.494 -1.703 0.823 -1.011
H20 -0.753 0.318 1.696 -0.395 0.217 1.765
H21 -2.470 0.237 0.808 0.241 0.311 1.240
H22 -1.633 -1.260 -0.918 -1.370 1.851 -3.697